## Effects of one substituent (computed, isolated molecules, 298.15 K, from a machine-learned potential, ±0.5 kcal/mol)

### Deprotonation enthalpy

substituent: molecule; product; deprotonation enthalpy (kcal/mol)
- vinyl: C=CC(NC(F)F)C(=O)O; C=C[C-](NC(F)F)C(=O)O; 342.6
- phenyl: O=C(O)C(NC(F)F)c1ccccc1; O=C(O)[C-](NC(F)F)c1ccccc1; 343.3
- silyl: O=C(O)C([SiH3])NC(F)F; O=C(O)[C-]([SiH3])NC(F)F; 345.1
- trimethylsilyl: C[Si](C)(C)C(NC(F)F)C(=O)O; C[Si](C)(C)[C-](NC(F)F)C(=O)O; 349.4
- chloro: O=C(O)C(Cl)NC(F)F; O=C(O)[C-](Cl)NC(F)F; 351.2
- 2-oxopropyl: CC(=O)CC(NC(F)F)C(=O)O; CC(=O)C[C-](NC(F)F)C(=O)O; 352.5
- benzyl: O=C(O)C(Cc1ccccc1)NC(F)F; O=C(O)[C-](Cc1ccccc1)NC(F)F; 355.4
- H: O=C(O)CNC(F)F; O=C(O)[CH-]NC(F)F; 359.2

substituent: molecule; product; deprotonation enthalpy (kcal/mol)
- nitro: O=C(C[N+](=O)[O-])Nc1cccc(C(F)(F)F)c1; O=C([CH-][N+](=O)[O-])Nc1cccc(C(F)(F)F)c1; 320.1
- formyl: O=CCC(=O)Nc1cccc(C(F)(F)F)c1; O=C[CH-]C(=O)Nc1cccc(C(F)(F)F)c1; 324.4
- acetyl: CC(=O)CC(=O)Nc1cccc(C(F)(F)F)c1; CC(=O)[CH-]C(=O)Nc1cccc(C(F)(F)F)c1; 327.7
- carboxy: O=C(O)CC(=O)Nc1cccc(C(F)(F)F)c1; O=C(O)[CH-]C(=O)Nc1cccc(C(F)(F)F)c1; 329.1
- cyano: N#CCC(=O)Nc1cccc(C(F)(F)F)c1; N#C[CH-]C(=O)Nc1cccc(C(F)(F)F)c1; 331.3
- methylsulfonyl: CS(=O)(=O)CC(=O)Nc1cccc(C(F)(F)F)c1; CS(=O)(=O)[CH-]C(=O)Nc1cccc(C(F)(F)F)c1; 332.1
- methoxycarbonyl: COC(=O)CC(=O)Nc1cccc(C(F)(F)F)c1; COC(=O)[CH-]C(=O)Nc1cccc(C(F)(F)F)c1; 332.2
- carbamoyl: NC(=O)CC(=O)Nc1cccc(C(F)(F)F)c1; NC(=O)[CH-]C(=O)Nc1cccc(C(F)(F)F)c1; 335.2
- ethynyl: C#CCC(=O)Nc1cccc(C(F)(F)F)c1; C#C[CH-]C(=O)Nc1cccc(C(F)(F)F)c1; 342.7
- trifluoromethyl: O=C(CC(F)(F)F)Nc1cccc(C(F)(F)F)c1; O=C([CH-]C(F)(F)F)Nc1cccc(C(F)(F)F)c1; 342.8
- vinyl: C=CCC(=O)Nc1cccc(C(F)(F)F)c1; C=C[CH-]C(=O)Nc1cccc(C(F)(F)F)c1; 347.7
- mercapto: O=C(CS)Nc1cccc(C(F)(F)F)c1; O=C([CH-]S)Nc1cccc(C(F)(F)F)c1; 348.3
- methylthio: CSCC(=O)Nc1cccc(C(F)(F)F)c1; CS[CH-]C(=O)Nc1cccc(C(F)(F)F)c1; 349.0
- bromo: O=C(CBr)Nc1cccc(C(F)(F)F)c1; O=C([CH-]Br)Nc1cccc(C(F)(F)F)c1; 351.7
- acetamido: CC(=O)NCC(=O)Nc1cccc(C(F)(F)F)c1; CC(=O)N[CH-]C(=O)Nc1cccc(C(F)(F)F)c1; 352.0
- chloro: O=C(CCl)Nc1cccc(C(F)(F)F)c1; O=C([CH-]Cl)Nc1cccc(C(F)(F)F)c1; 352.7
- hydroxymethyl: O=C(CCO)Nc1cccc(C(F)(F)F)c1; O=C([CH-]CO)Nc1cccc(C(F)(F)F)c1; 354.0
- acetoxy: CC(=O)OCC(=O)Nc1cccc(C(F)(F)F)c1; CC(=O)O[CH-]C(=O)Nc1cccc(C(F)(F)F)c1; 356.5
- tert-butyl: CC(C)(C)CC(=O)Nc1cccc(C(F)(F)F)c1; CC(C)(C)[CH-]C(=O)Nc1cccc(C(F)(F)F)c1; 358.5
- cyclopropyl: O=C(CC1CC1)Nc1cccc(C(F)(F)F)c1; O=C([CH-]C1CC1)Nc1cccc(C(F)(F)F)c1; 359.6
- isopropyl: CC(C)CC(=O)Nc1cccc(C(F)(F)F)c1; CC(C)[CH-]C(=O)Nc1cccc(C(F)(F)F)c1; 359.6
- aminomethyl: NCCC(=O)Nc1cccc(C(F)(F)F)c1; NC[CH-]C(=O)Nc1cccc(C(F)(F)F)c1; 359.9
- ethyl: CCCC(=O)Nc1cccc(C(F)(F)F)c1; CC[CH-]C(=O)Nc1cccc(C(F)(F)F)c1; 360.2
- hydroxy: O=C(CO)Nc1cccc(C(F)(F)F)c1; O=C([CH-]O)Nc1cccc(C(F)(F)F)c1; 360.2
- dimethylamino: CN(C)CC(=O)Nc1cccc(C(F)(F)F)c1; CN(C)[CH-]C(=O)Nc1cccc(C(F)(F)F)c1; 360.6
- fluoro: O=C(CF)Nc1cccc(C(F)(F)F)c1; O=C([CH-]F)Nc1cccc(C(F)(F)F)c1; 360.7
- H: CC(=O)Nc1cccc(C(F)(F)F)c1; [CH2-]C(=O)Nc1cccc(C(F)(F)F)c1; 360.8
- methyl: CCC(=O)Nc1cccc(C(F)(F)F)c1; C[CH-]C(=O)Nc1cccc(C(F)(F)F)c1; 361.2
- amino: NCC(=O)Nc1cccc(C(F)(F)F)c1; N[CH-]C(=O)Nc1cccc(C(F)(F)F)c1; 362.2
- methoxy: COCC(=O)Nc1cccc(C(F)(F)F)c1; CO[CH-]C(=O)Nc1cccc(C(F)(F)F)c1; 362.3

### Imine formation with methylamine with CN

substituent: molecule; product; reaction enthalpy (kcal/mol)
- H: COC(=O)CCC=O; CN=CCCC(=O)OC + O; -4.4
- trimethylsilyl: COC(=O)CCC(=O)[Si](C)(C)C; CN=C(CCC(=O)OC)[Si](C)(C)C + O; -1.6
- methyl: COC(=O)CCC(C)=O; CN=C(C)CCC(=O)OC + O; 0.8
- 4-nitrophenyl: COC(=O)CCC(=O)c1ccc([N+](=O)[O-])cc1; CN=C(CCC(=O)OC)c1ccc([N+](=O)[O-])cc1 + O; 1.0
- isopropenyl: C=C(C)C(=O)CCC(=O)OC; C=C(C)C(CCC(=O)OC)=NC + O; 1.1
- oxiranyl: COC(=O)CCC(=O)C1CO1; CN=C(CCC(=O)OC)C1CO1 + O; 2.1